Calculated geometry (isolated molecules, Å, at the energy minimum)

39
C10H21N5O2Si
H 3.946 1.340 -0.134
N -1.108 0.644 -2.982
C 0.191 -1.770 -0.559
H 3.729 -0.017 -1.020
N -0.303 2.341 -1.733
H 0.083 -4.500 -1.706
C -2.424 1.521 0.803
H -3.799 -0.333 -1.430
H 0.898 -1.348 -1.268
H -0.980 -1.593 1.146
C -0.374 -0.914 0.531
H 0.566 1.710 0.735
H -2.606 -1.611 -1.681
C 1.768 -1.365 1.771
C -0.072 2.560 -2.984
Si -1.685 0.195 -0.279
C 0.047 0.084 2.795
N 3.408 0.482 -0.202
N 2.018 0.773 -0.389
H -3.464 -1.501 -0.143
H 2.322 -1.649 0.880
C 0.707 -0.306 1.472
C 1.346 0.960 0.893
O -0.504 1.615 -3.809
H 2.488 -0.980 2.495
H 0.794 0.474 3.487
H 2.041 1.369 1.637
H 0.419 3.409 -3.428
H -0.415 -0.788 3.260
H -0.719 0.847 2.666
H -2.878 1.092 1.697
C -0.962 1.111 -1.772
C -3.014 -0.917 -0.948
O 0.431 -3.608 -1.756
H -3.209 2.030 0.240
H -1.697 2.272 1.109
H 1.899 1.618 -0.932
H 1.299 -2.258 2.185
N -0.185 -2.986 -0.651

Structure: CC(C)(CNN)[C@H](/C=N/O)[Si](C)(C)c1ncon1